Relaxed molecules, calculated positions (Å). Atoms in no particular order

atom x y z
H1 -2.487 -1.528 1.763
H2 1.872 3.451 -0.771
C3 -1.832 -1.321 0.931
C4 -3.173 -2.853 -0.622
C5 1.861 1.288 -0.755
H6 0.009 -0.391 -0.703
H7 0.810 2.804 2.599
H8 1.276 1.187 -1.673
C9 1.668 1.092 1.727
H10 3.225 2.718 -1.630
H11 -3.621 -3.832 -2.601
H12 -0.679 -0.043 2.128
H13 3.204 2.738 0.133
H14 -3.938 -3.203 0.049
H15 0.226 1.974 0.449
C16 -2.164 -1.992 -0.298
C17 0.915 1.118 0.431
H18 2.373 0.275 1.840
C19 -0.797 -0.480 1.144
C20 2.584 2.625 -0.755
H21 2.578 0.464 -0.744
H22 -1.405 -2.434 -3.368
H23 2.097 1.944 3.607
N24 0.191 -0.133 0.254
C25 1.518 1.992 2.697
O26 -1.384 -1.772 -1.404
C27 -1.917 -2.503 -2.427
C28 -3.009 -3.181 -2.002

Bonds of each atom but hydrogen, with their lengths:
C3: H1 1.079, C16 1.439, C19 1.351
C4: H14 1.076, C16 1.365, C28 1.428
C5: H8 1.093, C17 1.527, C20 1.520, H21 1.092
C9: C17 1.499, H18 1.085, C25 1.332
C16: C3 1.439, C4 1.365, O26 1.371
C17: C5 1.527, C9 1.499, H15 1.099, N24 1.456
C19: C3 1.351, H12 1.083, N24 1.374
C20: H2 1.091, C5 1.520, H10 1.089, H13 1.089
N24: H6 1.008, C17 1.456, C19 1.374
C25: H7 1.082, C9 1.332, H23 1.080
O26: C16 1.371, C27 1.366
C27: H22 1.073, O26 1.366, C28 1.354
C28: C4 1.428, H11 1.076, C27 1.354

Double bonds: C3=C19, C9=C25
Aromatic bonds: C4:C16, C4:C28, C16:O26, O26:C27, C27:C28

SMILES: C=C[C@@H](CC)N/C=C\c1ccco1

Atoms in the order of the SMILES: C25, C9, C17, C5, C20, N24, C19, C3, C16, C4, C28, C27, O26

atom x y z
H1 -0.205 4.791 -0.601
C2 -1.897 -4.203 0.583
C3 0.103 0.244 0.193
H4 3.532 4.772 -0.730
O5 -1.950 -4.215 1.790
H6 0.650 1.328 -1.602
H7 -2.089 -6.739 1.217
O8 -2.321 -5.225 -0.183
H9 -0.360 -0.932 -1.491
C10 1.105 2.484 0.090
H11 0.089 0.298 1.278
C12 3.122 3.901 -0.219
H13 3.734 3.035 -0.467
C14 0.832 4.923 -0.297
H15 0.846 5.126 0.776
H16 1.087 2.531 1.176
C17 -0.898 -1.988 0.327
C18 1.663 3.680 -0.614
C19 -1.375 -3.106 -0.247
H20 1.235 5.797 -0.808
C21 0.637 1.384 -0.518
H22 -0.913 -1.928 1.410
C23 -0.370 -0.866 -0.408
H24 3.203 4.075 0.857
H25 -3.705 -6.023 1.142
H26 -1.392 -3.238 -1.320
H27 1.617 3.493 -1.689
C28 -2.846 -6.333 0.552
H29 -3.137 -7.065 -0.192

Bonds of each atom but hydrogen, with their lengths:
C2: O5 1.208, O8 1.346, C19 1.471
C3: H11 1.086, C21 1.446, C23 1.348
O5: C2 1.208
O8: C2 1.346, C28 1.430
C10: H16 1.087, C18 1.496, C21 1.341
C12: H4 1.090, H13 1.089, C18 1.528, H24 1.093
C14: H1 1.089, H15 1.092, C18 1.528, H20 1.090
C17: C19 1.344, H22 1.085, C23 1.441
C18: C10 1.496, C12 1.528, C14 1.528, H27 1.092
C19: C2 1.471, C17 1.344, H26 1.081
C21: C3 1.446, H6 1.086, C10 1.341
C23: C3 1.348, H9 1.085, C17 1.441
C28: H7 1.086, O8 1.430, H25 1.087, H29 1.084

Double bonds: C2=O5, C3=C23, C10=C21, C17=C19

SMILES: COC(=O)/C=C/C=C/C=C/C(C)C

Atoms in the order of the SMILES: C28, O8, C2, O5, C19, C17, C23, C3, C21, C10, C18, C12, C14

atom x y z
H1 2.040 -0.160 2.776
C2 1.036 -0.141 0.870
C3 0.567 1.387 2.662
H4 -0.946 2.858 2.290
H5 0.450 -2.416 -1.307
C6 -0.270 -0.006 -1.324
H7 -1.773 -1.205 -2.308
C8 -0.641 1.553 0.604
H9 -1.389 2.050 -0.002
C10 1.288 0.314 2.161
O11 -1.350 -2.077 -0.545
C12 -0.400 2.017 1.889
H13 -2.371 -0.309 -0.906
C14 0.868 -0.690 -2.079
Cl15 0.878 1.956 4.267
H16 1.601 -0.973 0.476
C17 -1.526 -0.881 -1.297
H18 0.559 -0.794 -3.126
H19 -0.534 0.877 -1.915
C20 0.069 0.473 0.072
O21 1.256 -1.951 -1.561
H22 1.757 -0.060 -2.058
H23 -1.165 -1.825 0.364

Bonds of each atom but hydrogen, with their lengths:
C2: C10 1.392, H16 1.080, C20 1.396
C3: C10 1.386, C12 1.389, Cl15 1.731
C6: C14 1.527, C17 1.531, H19 1.095, C20 1.514
C8: H9 1.083, C12 1.387, C20 1.398
C10: H1 1.081, C2 1.392, C3 1.386
O11: C17 1.424, H23 0.961
C12: C3 1.389, H4 1.080, C8 1.387
C14: C6 1.527, H18 1.097, O21 1.417, H22 1.090
Cl15: C3 1.731
C17: C6 1.531, H7 1.090, O11 1.424, H13 1.093
C20: C2 1.396, C6 1.514, C8 1.398
O21: H5 0.965, C14 1.417

Aromatic bonds: C2:C10, C2:C20, C3:C10, C3:C12, C8:C12, C8:C20

SMILES: OCC(CO)c1ccc(Cl)cc1

Atoms in the order of the SMILES: O11, C17, C6, C14, O21, C20, C2, C10, C3, Cl15, C12, C8